**Bond strengths (calculated, isolated molecules, 298.15 K, some bonds left out, from a machine-learned potential, ±2 kJ/mol)**

c1cc2c(c(CNc3ccno3)c1)CNCC2:

bond,radicals formed,bond dissociation enthalpy (kJ/mol)
C-N,[CH2]c1cccc2c1CNCC2 + [NH]c1ccno1,242.6
C-H,[CH]1NCCc2cccc(CNc3ccno3)c21 + hydrogen atom ([H]),322.3
C-H,[CH](Nc1ccno1)c1cccc2c1CNCC2 + hydrogen atom ([H]),345.6
N-H,c1cc2c(c(C[N]c3ccno3)c1)CNCC2 + hydrogen atom ([H]),359.0
C-H,[CH]1CNCc2c1cccc2CNc1ccno1 + hydrogen atom ([H]),366.1
C-H,[CH]1Cc2cccc(CNc3ccno3)c2CN1 + hydrogen atom ([H]),387.0
N-H,c1cc2c(c(CNc3ccno3)c1)C[N]CC2 + hydrogen atom ([H]),396.3
C-C,[c]1cccc2c1CNCC2 + [CH2]Nc1ccno1,399.0
C-N,[NH]Cc1cccc2c1CNCC2 + [c]1ccno1,462.9
C-H,[c]1ccc(CNc2ccno2)c2c1CCNC2 + hydrogen atom ([H]),471.1
C-H,[c]1ccc2c(c1CNc1ccno1)CNCC2 + hydrogen atom ([H]),472.2
C-H,[c]1cc2c(c(CNc3ccno3)c1)CNCC2 + hydrogen atom ([H]),472.5
C-H,[c]1cc(NCc2cccc3c2CNCC3)on1 + hydrogen atom ([H]),484.4
C-H,[c]1cnoc1NCc1cccc2c1CNCC2 + hydrogen atom ([H]),509.7

CCC1CC(O)C(=O)O1:

bond,radicals formed,bond dissociation enthalpy (kJ/mol)
C-H,CCC1C[C](O)C(=O)O1 + hydrogen atom ([H]),356.1
C-O,CCC1C[CH]C(=O)O1 + hydroxyl radical ([OH]),377.5
C-C,ethyl radical ([CH2]C) + O=C1O[CH]CC1O,377.7
C-C,methyl radical ([CH3]) + [CH2]C1CC(O)C(=O)O1,382.3
C-H,CC[C]1CC(O)C(=O)O1 + hydrogen atom ([H]),405.9
C-H,C[CH]C1CC(O)C(=O)O1 + hydrogen atom ([H]),417.6
C-H,CCC1[CH]C(O)C(=O)O1 + hydrogen atom ([H]),425.4
C-H,[CH2]CC1CC(O)C(=O)O1 + hydrogen atom ([H]),428.1
O-H,CCC1CC([O])C(=O)O1 + hydrogen atom ([H]),453.4

CCC1(S(=O)(=O)NP(C)COC)CCCO1:

bond,radicals formed,bond dissociation enthalpy (kJ/mol)
N-S,CCC1([S](=O)=O)CCCO1 + COCP(C)[NH],271.7
C-P,CCC1(S(=O)(=O)N[P]C)CCCO1 + [CH2]OC,288.1
C-S,CC[C]1CCCO1 + COCP(C)N[S](=O)=O,301.4
C-P,CCC1(S(=O)(=O)N[P]COC)CCCO1 + methyl radical ([CH3]),316.0
C-O,CCC1(S(=O)(=O)NP(C)C[O])CCCO1 + methyl radical ([CH3]),322.3
C-O,[CH2]P(C)NS(=O)(=O)C1(CC)CCCO1 + methoxy radical (C[O]),338.4
N-P,CCC1(S([NH])(=O)=O)CCCO1 + COC[P]C,366.6
C-C,ethyl radical ([CH2]C) + COCP(C)NS(=O)(=O)[C]1CCCO1,367.7
C-C,methyl radical ([CH3]) + [CH2]C1(S(=O)(=O)NP(C)COC)CCCO1,376.2
N-H,CCC1(S(=O)(=O)[N]P(C)COC)CCCO1 + hydrogen atom ([H]),384.4
C-H,CCC1(S(=O)(=O)NP(C)[CH]OC)CCCO1 + hydrogen atom ([H]),387.3
C-H,CCC1(S(=O)(=O)NP(C)COC)CC[CH]O1 + hydrogen atom ([H]),402.8
C-H,[CH2]OCP(C)NS(=O)(=O)C1(CC)CCCO1 + hydrogen atom ([H]),405.6
C-H,CCC1(S(=O)(=O)NP(C)COC)[CH]CCO1 + hydrogen atom ([H]),405.7
C-H,C[CH]C1(S(=O)(=O)NP(C)COC)CCCO1 + hydrogen atom ([H]),410.1
C-H,CCC1(S(=O)(=O)NP(C)COC)C[CH]CO1 + hydrogen atom ([H]),410.8
C-H,[CH2]P(COC)NS(=O)(=O)C1(CC)CCCO1 + hydrogen atom ([H]),417.1
C-H,[CH2]CC1(S(=O)(=O)NP(C)COC)CCCO1 + hydrogen atom ([H]),419.7

CN(C)C1CCCC(CO)N1:

bond,radicals formed,bond dissociation enthalpy (kJ/mol)
C-N,C[N]C + OCC1CCC[CH]N1,314.2
C-N,methyl radical ([CH3]) + C[N]C1CCCC(CO)N1,329.7
C-C,CN(C)C1CCC[CH]N1 + [CH2]O,341.5
C-H,CN(C)[C]1CCCC(CO)N1 + hydrogen atom ([H]),382.9
C-H,CN(C)C1CCC[C](CO)N1 + hydrogen atom ([H]),384.7
C-H,[CH2]N(C)C1CCCC(CO)N1 + hydrogen atom ([H]),386.6
C-H,CN(C)C1CCCC([CH]O)N1 + hydrogen atom ([H]),394.4
N-H,CN(C)C1CCCC(CO)[N]1 + hydrogen atom ([H]),395.0
C-O,[CH2]C1CCCC(N(C)C)N1 + hydroxyl radical ([OH]),405.4
C-H,CN(C)C1C[CH]CC(CO)N1 + hydrogen atom ([H]),414.4
C-H,CN(C)C1[CH]CCC(CO)N1 + hydrogen atom ([H]),418.6
C-H,CN(C)C1CC[CH]C(CO)N1 + hydrogen atom ([H]),420.2
O-H,CN(C)C1CCCC(C[O])N1 + hydrogen atom ([H]),442.2

Fc1ccc([SiH2]CS)cc1:

bond,radicals formed,bond dissociation enthalpy (kJ/mol)
C-S,[CH2][SiH2]c1ccc(F)cc1 + sulfanyl radical ([SH]),306.7
C-Si,Fc1ccc([SiH2])cc1 + [CH2]S,337.5
S-H,Fc1ccc([SiH2]C[S])cc1 + hydrogen atom ([H]),355.9
C-H,Fc1ccc([SiH2][CH]S)cc1 + hydrogen atom ([H]),372.1
Si-H,Fc1ccc([SiH]CS)cc1 + hydrogen atom ([H]),384.6
C-Si,Fc1cc[c]cc1 + [SiH2]CS,423.6
C-H,Fc1c[c]c([SiH2]CS)cc1 + hydrogen atom ([H]),466.4
C-H,Fc1[c]cc([SiH2]CS)cc1 + hydrogen atom ([H]),481.3
C-F,fluorine atom ([F]) + SC[SiH2]c1cc[c]cc1,529.4

C#Cc1cccc(N(C)C)c1:

bond,radicals formed,bond dissociation enthalpy (kJ/mol)
C-N,C#Cc1cccc([N]C)c1 + methyl radical ([CH3]),294.1
C-H,C#Cc1cccc(N([CH2])C)c1 + hydrogen atom ([H]),377.4
C-N,C#Cc1c[c]ccc1 + C[N]C,396.8
C-H,C#Cc1cc[c]c(N(C)C)c1 + hydrogen atom ([H]),466.3
C-H,C#Cc1c[c]cc(N(C)C)c1 + hydrogen atom ([H]),470.5
C-H,C#Cc1[c]c(N(C)C)ccc1 + hydrogen atom ([H]),470.8
C-H,C#Cc1[c]ccc(N(C)C)c1 + hydrogen atom ([H]),481.1
C-H,[C]#Cc1cccc(N(C)C)c1 + hydrogen atom ([H]),543.6
C-C,[C]#C + CN(C)c1c[c]ccc1,583.7

C=C=CCF:

bond,radicals formed,bond dissociation enthalpy (kJ/mol)
C-C,[CH]=C=C + [CH2]F,337.9
C-H,C=C=C[CH]F + hydrogen atom ([H]),365.9
C-H,[CH]=C=CCF + hydrogen atom ([H]),379.2
C-F,[CH2]C=C=C + fluorine atom ([F]),414.4

COC(=O)C#CCB(O)O:

bond,radicals formed,bond dissociation enthalpy (kJ/mol)
C-H,COC(=O)C#C[CH]B(O)O + hydrogen atom ([H]),363.0
C-O,methyl radical ([CH3]) + [O]C(=O)C#CCB(O)O,366.5
C-B,[CH2]C#CC(=O)OC + O[B]O,399.6
C-O,methoxy radical (C[O]) + O=[C]C#CCB(O)O,406.2
C-H,[CH2]OC(=O)C#CCB(O)O + hydrogen atom ([H]),416.6
O-H,COC(=O)C#CCB([O])O + hydrogen atom ([H]),488.9
C-C,CO[C]=O + [C]#CCB(O)O,511.1
C-C,[C]#CC(=O)OC + [CH2]B(O)O,526.3
B-O,COC(=O)C#CC[B]O + hydroxyl radical ([OH]),631.4